# Bond dissociation enthalpies of CCCNCNC(C)=O (calculated, gas phase, 298.15 K, some bonds left out, machine-learned potential, ±2 kJ/mol)

| bond | radicals formed | bond dissociation enthalpy (kJ/mol) |
| --- | --- | --- |
| N-H | CCCNC[N]C(C)=O + [H] | 450 |
| C-H | [CH2]CCNCNC(C)=O + [H] | 424 |
| C-H | C[CH]CNCNC(C)=O + [H] | 407 |
| C-H | [CH2]C(=O)NCNCCC + [H] | 405 |
| C-N | CCCNC[NH] + C[C]=O | 400 |
| N-H | CCC[N]CNC(C)=O + [H] | 395 |
| C-N | [CH2]NCCC + CC([NH])=O | 377 |
| C-H | CCCN[CH]NC(C)=O + [H] | 376 |
| C-C | [CH3] + [CH2]CNCNC(C)=O | 369 |
| C-C | CCCNCN[C]=O + [CH3] | 368 |
| C-N | [CH2]CC + CC(=O)NC[NH] | 347 |
| C-N | CCC[NH] + [CH2]NC(C)=O | 327 |